## Computed geometry and vibrations (gas phase, Å, at the energy minimum)

### C[C@@H]1CC[C@H](C(C)(C)[C@@](Cl)(NN)NO)CCN1C#N, C12H24ClN5O

Vibrational wavenumbers, cm⁻¹: 28, 44, 49, 74, 113, 129, 139, 148, 165, 187, 211, 222, 248, 254, 270, 282, 292, 306, 316, 327, 332, 341, 370, 381, 396, 403, 416, 429, 441, 469, 476, 482, 521, 531, 604, 642, 651, 666, 708, 754, 790, 813, 859, 872, 888, 908, 924, 945, 964, 968, 987, 1004, 1015, 1027, 1040, 1060, 1088, 1106, 1123, 1127, 1138, 1167, 1185, 1193, 1196, 1211, 1240, 1245, 1263, 1280, 1297, 1324, 1327, 1333, 1353, 1357, 1371, 1393, 1396, 1402, 1407, 1416, 1418, 1427, 1435, 1481, 1486, 1488, 1491, 1496, 1500, 1503, 1507, 1508, 1519, 1524, 1540, 1674, 2262, 3025, 3027, 3035, 3040, 3046, 3047, 3048, 3050, 3059, 3079, 3101, 3107, 3119, 3119, 3123, 3132, 3140, 3154, 3154, 3463, 3502, 3581, 3595, 3827
Zero-point energy: 985 kJ/mol
Entropy at 298.15 K (vibrations below 60 cm^-1 counted as 60): 603.1 J/(mol K)
Rotational constants (GHz): 0.660, 0.207, 0.191

43
C12H24ClN5O
H 3.875 1.007 1.558
H 0.628 1.293 -1.496
H -3.001 -2.160 -0.754
H -4.765 1.805 -0.307
H 2.461 0.390 -1.556
H 1.634 1.757 3.401
H 2.893 0.704 3.542
C -0.079 -0.317 -0.194
C -2.698 1.205 -0.516
H -1.561 2.328 -1.948
C -0.285 0.741 -1.303
C -1.373 1.774 -1.024
H -4.016 2.273 -1.839
C 1.429 -0.696 0.048
N -3.247 -0.255 -3.569
H 1.318 -2.832 -0.241
C -3.847 2.164 -0.767
H -0.737 -1.861 -1.559
H -0.435 0.089 0.757
H 3.198 -1.141 -1.122
C 2.049 0.248 1.126
N 3.525 0.133 1.181
N -3.010 -0.117 -1.087
N 1.882 0.783 3.500
H 1.693 -1.123 -2.047
C 2.246 -0.630 -1.246
C -2.458 -1.284 -0.399
H -0.756 -2.377 0.116
Cl 1.865 1.989 0.647
C -3.123 -0.194 -2.414
H 1.325 -0.886 2.621
H 0.914 -2.369 1.404
H -1.017 2.499 -0.288
H 2.592 -2.343 0.862
H -0.523 0.224 -2.236
H -3.608 3.146 -0.362
C 1.568 -2.141 0.562
O 3.875 -0.839 2.181
N 1.360 0.092 2.378
C -0.958 -1.531 -0.539
H -2.620 1.015 0.555
H 4.490 -1.410 1.715
H -2.705 -1.151 0.655

### C[C@@H]1CC[C@H](C(C)(C)[C@](Cl)(NN)NO)CCN1C#N, C12H24ClN5O

Vibrational wavenumbers, cm⁻¹: 33, 46, 68, 96, 106, 142, 153, 162, 175, 185, 204, 219, 224, 241, 253, 282, 290, 306, 318, 332, 339, 352, 358, 374, 386, 403, 408, 413, 425, 469, 482, 526, 543, 571, 614, 620, 652, 715, 728, 781, 800, 828, 836, 855, 884, 896, 922, 954, 961, 991, 1007, 1008, 1018, 1031, 1052, 1070, 1079, 1106, 1112, 1128, 1134, 1163, 1168, 1199, 1207, 1230, 1241, 1245, 1274, 1285, 1306, 1333, 1338, 1349, 1359, 1365, 1388, 1394, 1399, 1406, 1409, 1415, 1427, 1428, 1434, 1474, 1486, 1490, 1491, 1500, 1501, 1507, 1508, 1513, 1515, 1518, 1527, 1658, 2268, 2985, 2988, 3022, 3044, 3048, 3050, 3052, 3058, 3064, 3086, 3097, 3105, 3125, 3127, 3129, 3131, 3140, 3148, 3159, 3441, 3521, 3539, 3582, 3666
Zero-point energy: 985 kJ/mol
Entropy at 298.15 K (vibrations below 60 cm^-1 counted as 60): 599.7 J/(mol K)
Rotational constants (GHz): 0.673, 0.190, 0.172

43
C12H24ClN5O
C -2.924 -0.803 -1.631
H 1.956 -1.580 -0.477
H -2.621 -0.232 0.933
C -0.531 0.153 -1.489
H -0.053 -1.821 0.480
H 2.908 2.038 -0.618
Cl 2.270 -1.122 2.208
N 3.474 1.031 1.489
N -2.489 -1.713 -0.556
C -2.031 0.436 -1.642
N -3.663 -3.915 -0.426
H -3.490 -2.442 -2.930
H 0.008 0.851 -2.122
N 1.788 1.573 3.596
N 1.240 1.390 2.294
H 1.240 2.287 4.054
H -3.954 -0.484 -1.435
C -0.553 -0.901 0.791
C 2.073 0.596 1.470
H -2.322 -1.865 1.498
H -3.277 -0.891 -3.744
H -1.864 -1.817 -3.215
H 1.719 0.712 4.134
C -2.885 -1.537 -2.960
H 3.328 -0.476 -0.592
C -3.130 -2.883 -0.482
C 1.836 1.867 -0.623
H 2.072 -0.449 -1.828
O 3.596 2.436 1.619
H 1.361 2.684 -0.084
H 3.199 2.632 2.482
H -0.495 1.198 0.360
H -0.299 -0.847 -1.862
C 2.258 -0.575 -0.762
H 1.504 1.886 -1.657
C -0.037 0.282 -0.036
H 3.908 0.629 2.311
H 0.301 1.016 2.317
H -0.307 -0.778 1.846
C 1.510 0.506 0.018
C -2.056 -1.146 0.726
H -2.219 0.942 -2.590
H -2.348 1.133 -0.866

### CN(/C=C/[N+](=O)[O-])CCCl, C5H9ClN2O2

Vibrational wavenumbers, cm⁻¹: 38, 46, 77, 133, 151, 175, 228, 244, 300, 373, 392, 452, 536, 584, 705, 726, 751, 785, 842, 937, 972, 992, 1025, 1064, 1114, 1148, 1197, 1237, 1263, 1303, 1332, 1360, 1388, 1397, 1453, 1467, 1485, 1489, 1498, 1527, 1563, 1693, 3015, 3035, 3087, 3092, 3116, 3136, 3150, 3211, 3280
Zero-point energy: 392 kJ/mol
Entropy at 298.15 K (vibrations below 60 cm^-1 counted as 60): 434.9 J/(mol K)
Rotational constants (GHz): 1.830, 0.578, 0.499

19
C5H9ClN2O2
H 0.775 -0.604 -1.992
H 2.524 1.196 -0.241
H 2.678 0.982 -1.991
C -0.935 -0.334 -0.173
H -1.707 -0.082 1.850
H 1.951 -0.760 1.374
H -1.269 -0.346 -1.201
C 0.909 -0.450 1.378
N -3.235 -0.037 0.408
C 1.312 -0.401 -1.068
Cl 0.788 2.249 -1.406
O -4.039 0.137 1.320
H 0.839 0.563 1.784
N 0.385 -0.527 0.033
H 0.350 -1.123 2.027
O -3.544 -0.106 -0.779
H 2.096 -1.156 -0.959
C 1.985 0.958 -1.154
C -1.863 -0.159 0.790